Molecules in contact, computed (gas phase, best geometry found, against the relaxed molecules far apart, ±0.1 kcal/mol):

pair	energy gained on contact (kcal/mol)
N-methylacetamide (CNC(C)=O) with fluorine (FF)	2.2
N[C@@H]1C=CC1 with bromomethane (CBr)	4.1
O=COCC[SiH3] with fluorobenzene (Fc1ccccc1)	4.3
Cc1cncs1 with pyrrole (c1cc[nH]c1)	7.3

14
CNC(C)=O and FF, energy gained on contact 2.2 kcal/mol
C 0.5348 0.0038 -2.3046
N 0.9155 0.2093 -0.9235
C 0.0172 0.0253 0.0724
C 0.5218 0.2489 1.4756
O -1.1349 -0.3037 -0.1621
H -0.3258 0.6205 -2.5525
H 1.3700 0.2765 -2.9426
H 0.2675 -1.0359 -2.4839
H 1.8585 0.4569 -0.6959
H 0.4060 -0.6760 2.0358
H -0.0980 1.0044 1.9520
H 1.5630 0.5621 1.5102
F -3.3248 -0.7801 3.1076
F -2.5708 -0.6119 1.9115

17
N[C@@H]1C=CC1 and CBr, energy gained on contact 4.1 kcal/mol
N 0.2529 -0.7924 0.8749
C 0.1126 -0.3581 -0.4990
C -0.9759 -1.0441 -1.2952
C -0.1442 -1.4593 -2.2606
C 1.0967 -0.8867 -1.6091
H 1.0699 -0.3695 1.2981
H 0.3690 -1.7974 0.9133
H 0.0429 0.7312 -0.5060
H -2.0403 -1.1349 -1.1305
H -0.2972 -1.9869 -3.1910
H 1.8047 -1.6228 -1.2285
H 1.6359 -0.1250 -2.1734
C -0.7774 2.1298 2.1811
Br 1.1148 2.5121 1.9807
H -0.9177 1.0903 1.9073
H -1.3122 2.8014 1.5213
H -1.0344 2.3124 3.2167